Tautomeric equilibria (computed, gas phase, 298.15 K, ±0.6 kcal/mol)

| tautomer A | tautomer B | ΔH (A to B) (kcal/mol) | ΔG (A to B) (kcal/mol) |
| --- | --- | --- | --- |
| CC(O)=Nc1cccc(C(O)C=S)c1 | CC(=O)Nc1cccc(C(=O)CS)c1 | -24.8 | -26.0 |
| C=C(O)Nc1cccc(C(O)=CS)c1 | CC(=O)Nc1cccc(C(=O)CS)c1 | -30.9 | -32.1 |
| C=C(O)Nc1cccc(C(=O)CS)c1 | CC(=O)Nc1cccc(C(=O)CS)c1 | -24.5 | -25.4 |
| CC(=O)Nc1cccc(C(O)=CS)c1 | CC(=O)Nc1cccc(C(=O)CS)c1 | -6.1 | -6.6 |